Computed conformers (gas phase, atoms numbered as in the SMILES, hydrogens last, machine-learned potential, ±0.004 eV)

CP(C)C[C@H](C(=O)O)C(F)(F)F:

| conformer | shape | relative energy (eV) |
| --- | --- | --- |
| 1 | C1-P2-C4-C5 179°; P2-C4-C5-C6 -68°; C4-C5-C6-O7 -45°; C5-C6-O8-H22 180°; C4-C5-C9-F10 -66° | 0.000 |
| 2 | C1-P2-C4-C5 -58°; P2-C4-C5-C6 -83°; C4-C5-C6-O7 -34°; C5-C6-O8-H22 178°; C4-C5-C9-F10 176° | 0.033 |
| 3 | C1-P2-C4-C5 -36°; P2-C4-C5-C6 -66°; C4-C5-C6-O7 121°; C5-C6-O8-H22 -179°; C4-C5-C9-F10 -68° | 0.066 |
| 4 | C1-P2-C4-C5 164°; P2-C4-C5-C6 -171°; C4-C5-C6-O7 -48°; C5-C6-O8-H22 179°; C4-C5-C9-F10 168° | 0.082 |
| 5 | C1-P2-C4-C5 102°; P2-C4-C5-C6 60°; C4-C5-C6-O7 49°; C5-C6-O8-H22 179°; C4-C5-C9-F10 67° | 0.099 |

CCNc1nnc[nH]1:

| conformer | shape | relative energy (eV) |
| --- | --- | --- |
| 1 | C1-C2-N3-C4 -72°; C2-N3-C4-N5 -10° | 0.000 |
| 2 | C1-C2-N3-C4 178°; C2-N3-C4-N5 -6° | 0.005 |
| 3 | C1-C2-N3-C4 -61°; C2-N3-C4-N5 131° | 0.020 |
| 4 | C1-C2-N3-C4 -176°; C2-N3-C4-N5 134° | 0.026 |
| 5 | C1-C2-N3-C4 -94°; C2-N3-C4-N5 -147° | 0.074 |

16
CCNc1nnc[nH]1 conformer 1, 0.000 eV
C -0.4238 1.9803 -0.9966
C -0.2320 0.5967 -1.5956
N -0.6369 -0.4951 -0.7112
C 0.1790 -0.7358 0.3718
N 1.3615 -0.2222 0.5843
N 1.8601 -0.8138 1.7438
C 0.9569 -1.6389 2.1754
N -0.1394 -1.6309 1.3511
H -1.4747 2.1639 -0.7691
H -0.0929 2.7459 -1.6975
H 0.1585 2.0776 -0.0832
H 0.8159 0.4333 -1.8352
H -0.8060 0.4889 -2.5147
H -1.6160 -0.4706 -0.4714
H 1.0288 -2.2446 3.0605
H -0.9391 -2.2346 1.3877

16
CCNc1nnc[nH]1 conformer 2, 0.005 eV
C -0.5925 -1.8980 -1.8562
C -0.8747 -0.9335 -0.7238
N 0.3563 -0.2335 -0.3615
C 0.2338 0.7110 0.6359
N -0.8756 1.1123 1.1960
N -0.5363 2.1317 2.0844
C 0.7509 2.2847 2.0227
N 1.3005 1.4077 1.1241
H -0.2106 -1.3690 -2.7275
H -1.5014 -2.4246 -2.1403
H 0.1441 -2.6462 -1.5595
H -1.3004 -1.4546 0.1375
H -1.5985 -0.1789 -1.0231
H 1.1261 -0.8676 -0.2045
H 1.3299 2.9851 2.5970
H 2.2483 1.3734 0.7989

16
CCNc1nnc[nH]1 conformer 3, 0.020 eV
C 0.6145 -1.3206 -1.4325
C -0.0492 -1.6105 -0.0956
N -1.0970 -0.6562 0.2728
C -0.7137 0.6644 0.4085
N -1.3042 1.6968 -0.1304
N -0.6494 2.8323 0.3364
C 0.3104 2.4307 1.1135
N 0.3242 1.0625 1.1971
H -0.1176 -1.3548 -2.2383
H 1.0681 -0.3300 -1.4346
H 1.3914 -2.0543 -1.6445
H 0.6930 -1.6222 0.7039
H -0.5068 -2.5981 -0.0979
H -1.8844 -0.6905 -0.3597
H 1.0160 3.0623 1.6221
H 0.9046 0.4883 1.7790

16
CCNc1nnc[nH]1 conformer 4, 0.026 eV
C 2.2511 0.8325 1.1343
C 1.1300 -0.0400 0.6098
N 0.0425 0.8013 0.1127
C -1.0971 0.1642 -0.3355
N -2.3252 0.4903 -0.0347
N -3.1608 -0.3426 -0.7719
C -2.4003 -1.1365 -1.4632
N -1.0776 -0.8669 -1.2259
H 2.6291 1.4813 0.3471
H 1.9002 1.4581 1.9550
H 3.0692 0.2199 1.5071
H 0.7823 -0.7263 1.3893
H 1.5003 -0.6468 -0.2176
H -0.2297 1.5070 0.7831
H -2.7367 -1.9148 -2.1240
H -0.2775 -1.2806 -1.6655

C=C[C@H]1CNC[C@H]1Br:

| conformer | shape | relative energy (eV) |
| --- | --- | --- |
| 1 | C1-C2-C3-C4 115° | 0.000 |
| 2 | C1-C2-C3-C4 10° | 0.052 |
| 3 | C1-C2-C3-C4 -13° | 0.111 |
| 4 | C1-C2-C3-C4 3° | 0.134 |
| 5 | C1-C2-C3-C4 -140° | 0.187 |

18
C=C[C@H]1CNC[C@H]1Br conformer 1, 0.000 eV
C 1.9759 -0.5847 -1.9668
C 1.2933 0.2006 -1.1343
C 0.1939 -0.2856 -0.2524
C 0.4981 -0.1842 1.2596
N -0.7988 -0.0137 1.9462
C -1.8373 -0.0627 0.9171
C -1.1656 0.4000 -0.3668
Br -0.9992 2.3535 -0.3300
H 1.7485 -1.6388 -2.0588
H 2.7783 -0.1946 -2.5753
H 1.5439 1.2523 -1.0573
H -0.0008 -1.3353 -0.4956
H 1.1524 0.6648 1.4601
H 1.0056 -1.0859 1.5992
H -0.8219 0.9019 2.3709
H -2.7014 0.5327 1.1989
H -2.1642 -1.0962 0.7686
H -1.7008 0.1758 -1.2835

18
C=C[C@H]1CNC[C@H]1Br conformer 2, 0.052 eV
C -0.3462 0.7494 -2.5270
C 0.5800 0.3085 -1.6781
C 0.4833 0.3496 -0.1874
C -0.8755 0.7311 0.4188
N -0.9129 0.1221 1.7663
C 0.3356 -0.6210 1.9494
C 0.8356 -0.9400 0.5504
Br -0.1617 -2.4584 -0.1791
H -0.1877 0.6973 -3.5939
H -1.2820 1.1705 -2.1875
H 1.5045 -0.0968 -2.0755
H 1.2296 1.0705 0.1713
H -0.9865 1.8130 0.4768
H -1.6856 0.3382 -0.1958
H -1.6800 -0.5326 1.8030
H 1.0816 0.0197 2.4294
H 0.1864 -1.4978 2.5733
H 1.8815 -1.2233 0.4856

18
C=C[C@H]1CNC[C@H]1Br conformer 3, 0.111 eV
C -0.3288 -1.8285 -1.2272
C 0.7693 -1.2319 -0.7656
C 0.8787 0.2205 -0.3927
C -0.2937 1.0809 -0.8747
N -1.3512 0.9191 0.1484
C -0.7504 0.3114 1.3452
C 0.7461 0.4497 1.1184
Br 1.7957 -0.7401 2.2348
H -1.2553 -1.2889 -1.3735
H -0.3259 -2.8849 -1.4533
H 1.6628 -1.8227 -0.6061
H 1.8296 0.6125 -0.7541
H -0.6451 0.7631 -1.8550
H 0.0289 2.1216 -0.9537
H -1.7592 1.8127 0.3727
H -1.0828 0.8023 2.2573
H -1.0113 -0.7460 1.4073
H 1.0926 1.4491 1.3718

18
C=C[C@H]1CNC[C@H]1Br conformer 4, 0.134 eV
C -0.3706 -2.1482 0.5443
C -0.5448 -1.3658 -0.5196
C -0.8292 0.1094 -0.5055
C -0.8386 0.7509 0.8840
N 0.5694 1.0409 1.2233
C 1.3652 0.9429 -0.0142
C 0.3118 0.9333 -1.1125
Br 1.0145 0.3035 -2.8069
H -0.4276 -1.7749 1.5578
H -0.1709 -3.2028 0.4245
H -0.4716 -1.8085 -1.5059
H -1.7584 0.2990 -1.0460
H -1.3040 0.1226 1.6403
H -1.4022 1.6848 0.8451
H 0.9065 0.3688 1.8951
H 1.9437 0.0182 -0.0600
H 2.0460 1.7854 -0.1216
H -0.0392 1.9404 -1.3222

C=CC[C@H](C=C)N=C=O:

| conformer | shape | relative energy (eV) |
| --- | --- | --- |
| 1 | C1-C2-C3-C4 -113°; C2-C3-C4-C5 -174°; C3-C4-C5-C6 -120°; C3-C4-N7-C8 -61° | 0.000 |
| 2 | C1-C2-C3-C4 -117°; C2-C3-C4-C5 -179°; C3-C4-C5-C6 113°; C3-C4-N7-C8 17° | 0.035 |
| 3 | C1-C2-C3-C4 119°; C2-C3-C4-C5 -178°; C3-C4-C5-C6 120°; C3-C4-N7-C8 162° | 0.037 |
| 4 | C1-C2-C3-C4 118°; C2-C3-C4-C5 -174°; C3-C4-C5-C6 -121°; C3-C4-N7-C8 55° | 0.038 |
| 5 | C1-C2-C3-C4 -116°; C2-C3-C4-C5 -65°; C3-C4-C5-C6 116°; C3-C4-N7-C8 66° | 0.051 |

18
C=CC[C@H](C=C)N=C=O conformer 1, 0.000 eV
C 0.4042 1.0692 -2.5424
C 0.9528 0.2138 -1.6817
C 0.1702 -0.6977 -0.7932
C 0.3229 -0.3339 0.6912
C -0.3466 -1.3599 1.5565
C -1.3429 -1.1178 2.4027
N -0.2196 0.9795 0.9575
C 0.0160 2.0959 0.5716
O 0.1373 3.2291 0.3041
H 1.0098 1.7269 -3.1483
H -0.6699 1.1311 -2.6598
H 2.0332 0.1798 -1.5821
H -0.8900 -0.6633 -1.0473
H 0.5101 -1.7289 -0.9158
H 1.3904 -0.3222 0.9344
H 0.0374 -2.3667 1.4399
H -1.7337 -0.1188 2.5306
H -1.7816 -1.9162 2.9824

18
C=CC[C@H](C=C)N=C=O conformer 2, 0.035 eV
C -2.8320 0.3183 -0.1161
C -1.7724 -0.3258 -0.6015
C -0.5611 -0.6718 0.2038
C 0.7060 0.0158 -0.3164
C 1.9053 -0.3743 0.4959
C 2.9101 -1.1033 0.0186
N 0.5675 1.4602 -0.3141
C -0.1693 2.2544 0.2104
O -0.8034 3.1316 0.6588
H -2.8748 0.6249 0.9209
H -3.6798 0.5597 -0.7401
H -1.7550 -0.6098 -1.6486
H -0.7127 -0.3910 1.2490
H -0.3772 -1.7481 0.1749
H 0.8751 -0.2824 -1.3523
H 1.9058 -0.0398 1.5274
H 2.9232 -1.4308 -1.0125
H 3.7448 -1.3879 0.6418

18
C=CC[C@H](C=C)N=C=O conformer 3, 0.037 eV
C 0.4043 -0.2409 3.0879
C 0.6884 -0.6636 1.8571
C -0.3103 -0.7191 0.7452
C 0.0763 0.1732 -0.4347
C -0.9613 0.1402 -1.5142
C -1.6232 1.2175 -1.9286
N 1.3682 -0.2749 -0.9475
C 1.9475 -0.0941 -1.9899
O 2.6091 0.0004 -2.9497
H -0.5950 0.0781 3.3551
H 1.1592 -0.2081 3.8597
H 1.6974 -0.9763 1.6157
H -1.2896 -0.4017 1.1049
H -0.4062 -1.7424 0.3726
H 0.1939 1.1977 -0.0755
H -1.1559 -0.8318 -1.9546
H -1.4308 2.1919 -1.4993
H -2.3719 1.1538 -2.7041

18
C=CC[C@H](C=C)N=C=O conformer 4, 0.038 eV
C 1.6713 -1.7321 2.0244
C 0.5976 -1.3970 1.3111
C 0.2809 0.0030 0.8891
C 0.2472 0.1729 -0.6365
C 0.0630 1.6174 -1.0063
C -0.9315 2.1213 -1.7307
N -0.7531 -0.6849 -1.2303
C -1.9350 -0.8541 -1.0804
O -3.0748 -1.1213 -1.0370
H 1.8644 -2.7584 2.3003
H 2.3821 -0.9859 2.3551
H -0.0950 -2.1692 0.9970
H 1.0281 0.6876 1.2945
H -0.6936 0.3120 1.2777
H 1.2082 -0.1628 -1.0310
H 0.8326 2.2749 -0.6167
H -0.9838 3.1803 -1.9332
H -1.7086 1.4962 -2.1471